**Reaction enthalpies from bond strengths (calculated, isolated molecules, 298.15 K, bond dissociation enthalpies in kcal/mol, from a machine-learned potential, ±0.6 kcal/mol)**

COc1ccc(-c2cc(N)n[nH]2)cc1 + CCl → COC + Nc1cc(-c2ccc(Cl)cc2)[nH]n1: ΔH 5.3 kcal/mol
  broken: O-C in COc1ccc(-c2cc(N)n[nH]2)cc1 102.2, C-Cl in CCl 83.6
  formed: O-C in COC 83.5, C-Cl in Nc1cc(-c2ccc(Cl)cc2)[nH]n1 97.0

CP(C)c1cc(CC(=O)O)n[nH]1 + O → O=C(O)CO + CP(C)c1ccn[nH]1: ΔH 15.1 kcal/mol
  broken: C-C in CP(C)c1cc(CC(=O)O)n[nH]1 104.1, O-H in O 118.6
  formed: C-O in O=C(O)CO 90.6, C-H in CP(C)c1ccn[nH]1 117.0